Calculated proton affinities (gas phase, 298.15 K, ±0.02 eV)

C=Cc1cccc(B(O)O)c1:

ion formed: atom; proton affinity (eV)
C=Cc1cccc(B(O)[OH2+])c1: O; 7.982

C=Cc1cccc(C=CC=O)c1:

C=Cc1cccc(C=CC=[OH+])c1: O; 9.065

C=Cc1cccc(C=CCC#N)c1:

C=Cc1cccc(C=CCC#[NH+])c1: N; 8.321